**Electron affinities of radicals, computed (gas phase, 298.15 K, ±1.9 kJ/mol)**

| radical | anion | electron affinity (kJ/mol) |
| --- | --- | --- |
| [NH]Nc1ccoc1 | [NH-]Nc1ccoc1 | 38 |
| N[N]c1ccoc1 | N[N-]c1ccoc1 | 78 |
| [O]C1CCCC1[N+](=O)[O-] | O=[N+]([O-])C1CCCC1[O-] | 264 |
| [NH]c1ccnc(S)c1 | [NH-]c1ccnc(S)c1 | 241 |
| Nc1ccnc([S])c1 | Nc1ccnc([S-])c1 | 241 |